**Proton affinities of C#CCOC(=O)C(O)C1CC1, computed (gas phase, 298.15 K, ±0.02 eV)**

ion formed: atom, proton affinity (eV)
- C#CCOC(=[OH+])C(O)C1CC1: O, 8.813
- C#CCOC(=O)C([OH2+])C1CC1: O, 8.503
- C#CC[OH+]C(=O)C(O)C1CC1: O, 8.056